**Calculated conformers (isolated molecules, atoms numbered as in the SMILES, hydrogens last, from a machine-learned potential, ±0.4 kJ/mol)**

NC[C@H]1N[C@H]1CF:

| conformer | shape | ΔE (kJ/mol) |
| --- | --- | --- |
| 1 | H8-N1-C2-C3 -174°; N1-C2-C3-N4 -156°; N4-C5-C6-F7 147° | 0.0 |
| 2 | H8-N1-C2-C3 -62°; N1-C2-C3-N4 -152°; N4-C5-C6-F7 149° | 1.6 |
| 3 | H8-N1-C2-C3 178°; N1-C2-C3-N4 77°; N4-C5-C6-F7 150° | 1.9 |
| 4 | H8-N1-C2-C3 172°; N1-C2-C3-N4 -33°; N4-C5-C6-F7 -94° | 5.4 |
| 5 | H8-N1-C2-C3 -178°; N1-C2-C3-N4 -143°; N4-C5-C6-F7 -87° | 7.5 |

NC[C@H]1N[C@H]1CO:

| conformer | shape | ΔE (kJ/mol) |
| --- | --- | --- |
| 1 | H8-N1-C2-C3 -59°; N1-C2-C3-N4 -145°; N4-C5-C6-O7 147°; C5-C6-O7-H17 -58°; hydrogen bond O7-H···N1 2.02 Å | 0.0 |
| 2 | H8-N1-C2-C3 -172°; N1-C2-C3-N4 -13°; N4-C5-C6-O7 12°; C5-C6-O7-H17 58°; hydrogen bond N4-H···O7 2.29 Å; hydrogen bond O7-H···N1 1.85 Å | 8.2 |
| 3 | H8-N1-C2-C3 -64°; N1-C2-C3-N4 -154°; N4-C5-C6-O7 150°; C5-C6-O7-H17 167° | 12.9 |
| 4 | H8-N1-C2-C3 -87°; N1-C2-C3-N4 -38°; N4-C5-C6-O7 126°; C5-C6-O7-H17 58°; hydrogen bond N1-H···O7 2.25 Å | 15.3 |
| 5 | H8-N1-C2-C3 75°; N1-C2-C3-N4 -7°; N4-C5-C6-O7 58°; C5-C6-O7-H17 -31°; hydrogen bond N4-H···N1 2.29 Å; hydrogen bond O7-H···N1 1.90 Å | 16.1 |

NC[C@H]1N[C@H]1Oc1ccccc1:

| conformer | shape | ΔE (kJ/mol) |
| --- | --- | --- |
| 1 | H13-N1-C2-C3 163°; N1-C2-C3-N4 -21°; N4-C5-O6-C7 -82°; C5-O6-C7-C8 -168°; hydrogen bond N4-H···N1 2.24 Å | 0.0 |
| 2 | H13-N1-C2-C3 178°; N1-C2-C3-N4 76°; N4-C5-O6-C7 -83°; C5-O6-C7-C8 11° | 0.2 |
| 3 | H13-N1-C2-C3 70°; N1-C2-C3-N4 -153°; N4-C5-O6-C7 -82°; C5-O6-C7-C8 11° | 2.4 |
| 4 | H13-N1-C2-C3 -59°; N1-C2-C3-N4 -161°; N4-C5-O6-C7 157°; C5-O6-C7-C8 2° | 3.4 |
| 5 | H13-N1-C2-C3 162°; N1-C2-C3-N4 -19°; N4-C5-O6-C7 158°; C5-O6-C7-C8 -2°; hydrogen bond N4-H···N1 2.24 Å | 4.9 |